**Conformers (computed, isolated molecules, atoms numbered as in the SMILES, hydrogens last, machine-learned potential, ±0.004 eV)**

FC(F)(F)c1cccc(CCCl)c1

conformer: shape | relative energy (eV)
1: F1-C2-C5-C6 -27°; C8-C9-C10-C11 89°; C9-C10-C11-Cl12 -179° | 0.000
2: F1-C2-C5-C6 29°; C8-C9-C10-C11 87°; C9-C10-C11-Cl12 -180° | 0.000
3: F1-C2-C5-C6 92°; C8-C9-C10-C11 97°; C9-C10-C11-Cl12 -67° | 0.005
4: F1-C2-C5-C6 102°; C8-C9-C10-C11 80°; C9-C10-C11-Cl12 65° | 0.013
5: F1-C2-C5-C6 154°; C8-C9-C10-C11 81°; C9-C10-C11-Cl12 66° | 0.013

FC(F)(F)c1cccc(CCc2ccccc2)c1

1: F1-C2-C5-C6 95°; C8-C9-C10-C11 -87°; C9-C10-C11-C12 -62°; C10-C11-C12-C13 96° | 0.000
2: F1-C2-C5-C6 -24°; C8-C9-C10-C11 84°; C9-C10-C11-C12 58°; C10-C11-C12-C13 80° | 0.007
3: F1-C2-C5-C6 151°; C8-C9-C10-C11 93°; C9-C10-C11-C12 -62°; C10-C11-C12-C13 97° | 0.007
4: F1-C2-C5-C6 41°; C8-C9-C10-C11 98°; C9-C10-C11-C12 -62°; C10-C11-C12-C13 93° | 0.009

Fc1cccc(CCC(F)(F)F)c1

1: C5-C6-C7-C8 89°; C6-C7-C8-C9 -180°; C7-C8-C9-F10 180° | 0.000
2: C5-C6-C7-C8 105°; C6-C7-C8-C9 -72°; C7-C8-C9-F10 -174° | 0.051
3: C5-C6-C7-C8 -72°; C6-C7-C8-C9 -74°; C7-C8-C9-F10 -57° | 0.056

Fc1cccc(CCCc2ccccc2)c1

1: C5-C6-C7-C8 65°; C6-C7-C8-C9 61°; C7-C8-C9-C10 61°; C8-C9-C10-C11 -117° | 0.000
2: C5-C6-C7-C8 -89°; C6-C7-C8-C9 -178°; C7-C8-C9-C10 -63°; C8-C9-C10-C11 -73° | 0.024
3: C5-C6-C7-C8 -96°; C6-C7-C8-C9 178°; C7-C8-C9-C10 -65°; C8-C9-C10-C11 105° | 0.024
4: C5-C6-C7-C8 -89°; C6-C7-C8-C9 -180°; C7-C8-C9-C10 -179°; C8-C9-C10-C11 -88° | 0.038

N#CCCc1cccc(N)c1

1: C2-C3-C4-C5 -65°; C3-C4-C5-C6 -92°; C8-C9-N10-H19 155° | 0.000
2: C2-C3-C4-C5 180°; C3-C4-C5-C6 87°; C8-C9-N10-H19 26° | 0.017
3: C2-C3-C4-C5 -68°; C3-C4-C5-C6 -95°; C8-C9-N10-H19 -160° | 0.022
4: C2-C3-C4-C5 -67°; C3-C4-C5-C6 88°; C8-C9-N10-H19 27° | 0.034

N#CCCc1cccc(O)c1

1: C2-C3-C4-C5 66°; C3-C4-C5-C6 94°; C8-C9-O10-H19 -176° | 0.000
2: C2-C3-C4-C5 179°; C3-C4-C5-C6 -95°; C8-C9-O10-H19 0° | 0.015
3: C2-C3-C4-C5 -66°; C3-C4-C5-C6 90°; C8-C9-O10-H19 0° | 0.018
4: C2-C3-C4-C5 179°; C3-C4-C5-C6 87°; C8-C9-O10-H19 180° | 0.022
5: C2-C3-C4-C5 65°; C3-C4-C5-C6 84°; C8-C9-O10-H19 -2° | 0.030